# Binding of pairs of molecules, calculated (gas phase, best geometry found, against the relaxed molecules far apart, from a machine-learned potential, ±0.004 eV)

| pair | interaction energy (eV) | closest contact |
| --- | --- | --- |
| O=C=O with NC(N)=O | -0.212 | O···H 2.22 Å |
| NCCC(F)F with CN(C)C | -0.238 | H···N 2.18 Å |
| O with COC | -0.254 | H···O 1.88 Å |